# Torsional profiles (computed, isolated molecules, the rest relaxed at each angle, atoms numbered as in the SMILES, hydrogens last, ±0.1 kcal/mol)

## C[S@@](=O)C1C=CC=C1

| C1-S2-C4-C5 angle (degrees) | energy (kcal/mol) |
| --- | --- |
| 0 | 4.8 |
| 30 | 3.5 |
| 60 | 0.4 |
| 90 | 1.2 |
| 120 | 5.1 |
| 150 | 4.3 |
| 180 | 2.5 |
| 210 | 4.3 |
| 240 | 6.6 |
| 270 | 3.1 |
| 300 | 0.0 |
| 330 | 1.3 |

## CC(=O)NC#[N+][O-]

| C1-C2-N4-C5 angle (degrees) | energy (kcal/mol) |
| --- | --- |
| 0 | 0.0 |
| 30 | 1.1 |
| 60 | 4.9 |
| 90 | 10.9 |
| 120 | 8.1 |
| 150 | 2.3 |
| 180 | 0.5 |
| 210 | 2.3 |
| 240 | 8.1 |
| 270 | 10.9 |
| 300 | 4.9 |
| 330 | 1.1 |

## CC(=O)C(C)=S

| C1-C2-C4-C5 angle (degrees) | energy (kcal/mol) |
| --- | --- |
| 0 | 5.6 |
| 30 | 4.9 |
| 60 | 4.3 |
| 90 | 3.1 |
| 120 | 1.5 |
| 150 | 0.5 |
| 180 | 0.0 |
| 210 | 0.5 |
| 240 | 1.5 |
| 270 | 3.1 |
| 300 | 4.3 |
| 330 | 4.9 |

## O/N=C/CF

| N2-C3-C4-F5 angle (degrees) | energy (kcal/mol) |
| --- | --- |
| 0 | 2.5 |
| 30 | 3.2 |
| 60 | 3.2 |
| 90 | 1.2 |
| 120 | 0.0 |
| 150 | 0.8 |
| 180 | 1.9 |
| 210 | 0.8 |
| 240 | 0.0 |
| 270 | 1.2 |
| 300 | 3.2 |
| 330 | 3.2 |